**Enthalpies of homolysis (calculated, isolated molecules, 298.15 K, machine-learned potential, ±0.5 kcal/mol)**

COCCN(C=O)Cc1ccc(C)cc1:

bond: radicals formed | enthalpy of homolysis (kcal/mol)
C-O: [CH3] + Cc1ccc(CN(C=O)CC[O])cc1 | 83.9
C-O: C[O] + [CH2]CN(C=O)Cc1ccc(C)cc1 | 86.9
C-C: [CH2]OC + [CH2]N(C=O)Cc1ccc(C)cc1 | 81.2
C-N: [CH2]COC + Cc1ccc(C[N]C=O)cc1 | 96.1
C-N: COCC[N]Cc1ccc(C)cc1 + [CH]=O | 95.8
C-N: COCC[N]C=O + [CH2]c1ccc(C)cc1 | 83.1
C-C: [CH2]N(C=O)CCOC + Cc1cc[c]cc1 | 97.2
C-C: COCCN(C=O)Cc1cc[c]cc1 + [CH3] | 103.5
C-H: [CH2]OCCN(C=O)Cc1ccc(C)cc1 + [H] | 96.5
C-H: CO[CH]CN(C=O)Cc1ccc(C)cc1 + [H] | 95.7
C-H: COC[CH]N(C=O)Cc1ccc(C)cc1 + [H] | 94.9
C-H: COCCN([C]=O)Cc1ccc(C)cc1 + [H] | 94.4
C-H: COCCN([CH]c1ccc(C)cc1)C=O + [H] | 87.7
C-H: COCCN(C=O)Cc1[c]cc(C)cc1 + [H] | 112.3
C-H: COCCN(C=O)Cc1c[c]c(C)cc1 + [H] | 112.4
C-H: [CH2]c1ccc(CN(C=O)CCOC)cc1 + [H] | 90.7

COCN(C)C=O:

C-O: [CH3] + CN(C=O)C[O] | 85.4
C-O: C[O] + [CH2]N(C)C=O | 82.4
C-N: [CH2]OC + C[N]C=O | 94.0
C-N: COC[N]C=O + [CH3] | 94.6
C-N: C[N]COC + [CH]=O | 95.1
C-H: [CH2]OCN(C)C=O + [H] | 97.2
C-H: CO[CH]N(C)C=O + [H] | 96.3
C-H: [CH2]N(C=O)COC + [H] | 94.4
C-H: COCN(C)[C]=O + [H] | 94.2

COCN(C=O)CC1CCC1:

C-O: [CH3] + [O]CN(C=O)CC1CCC1 | 85.2
C-O: C[O] + [CH2]N(C=O)CC1CCC1 | 82.5
C-N: [CH2]OC + O=C[N]CC1CCC1 | 93.9
C-N: COC[N]CC1CCC1 + [CH]=O | 95.2
C-N: COC[N]C=O + [CH2]C1CCC1 | 95.3
C-C: [CH2]N(C=O)COC + [CH]1CCC1 | 85.0
C-H: [CH2]OCN(C=O)CC1CCC1 + [H] | 97.4
C-H: CO[CH]N(C=O)CC1CCC1 + [H] | 95.1
C-H: COCN([C]=O)CC1CCC1 + [H] | 93.9
C-H: COCN([CH]C1CCC1)C=O + [H] | 93.6
C-H: COCN(C=O)C[C]1CCC1 + [H] | 98.9
C-H: COCN(C=O)CC1[CH]CC1 + [H] | 100.4
C-H: COCN(C=O)CC1C[CH]C1 + [H] | 100.0